# Tautomers, calculated (gas phase, 298.15 K, ±0.02 eV)

| tautomer A | tautomer B | ΔH (A to B) (eV) | ΔG (A to B) (eV) |
| --- | --- | --- | --- |
| CS(=O)(=O)C=C[N+](=O)[O-] | CS(=O)(=O)C=C=[N+]([O-])O | 1.507 | 1.523 |
| NC(=O)c1cc2ccc(Br)cc2o1 | N=C(O)c1cc2ccc(Br)cc2o1 | 0.509 | 0.535 |
| NC(=O)N1CCC([N+](=O)[O-])CC1=O | N=C(O)N1CCC(=[N+]([O-])O)C=C1O | 1.708 | 1.705 |
| NC(=O)N1CCC([N+](=O)[O-])CC1=O | N=C(O)N1CCC([N+](=O)[O-])CC1=O | 0.634 | 0.644 |
| NC(=O)N1CCC([N+](=O)[O-])CC1=O | NC(=O)N1CCC(=[N+]([O-])O)C=C1O | 1.045 | 1.052 |
| NC(=O)N1CCC([N+](=O)[O-])CC1=O | NC(=O)N1CCC(=[N+]([O-])O)CC1=O | 0.430 | 0.417 |
| CC(=O)N=CB(O)O | C=C(O)N=CB(O)O | 0.583 | 0.621 |